Computed forces (eV/Å, ±0.009) and positions (Å), distorted molecules. Atoms in the order of the SMILES, hydrogens last

NCC(=O)O/N=C/C1CCC1

Energy above the relaxed shape: 0.781 eV

23
forces, positions
N 0.152 0.004 -0.033 1.890 4.147 -1.303
C 0.192 0.394 -0.152 1.277 2.902 -0.897
C 4.810 5.301 -2.041 -0.226 3.000 -0.703
O -0.338 1.613 -0.342 -0.864 4.003 -0.851
O -5.156 -9.174 3.043 -0.822 2.010 -0.367
N 1.032 0.692 -0.346 -0.070 0.734 -0.198
C -0.719 1.151 -0.142 -0.775 -0.256 0.185
C 0.134 -0.027 -0.033 -0.145 -1.579 0.386
C -0.058 0.017 -0.004 -0.797 -2.806 -0.302
C 0.006 0.039 -0.010 -0.482 -3.627 0.966
C -0.048 0.021 0.049 -0.382 -2.296 1.740
H -0.030 -0.014 -0.012 1.661 4.871 -0.635
H -0.019 -0.008 0.035 1.485 4.456 -2.177
H 0.011 0.013 -0.019 1.485 2.124 -1.629
H 0.029 0.006 0.024 1.718 2.552 0.034
H -0.058 -0.050 0.023 -1.842 -0.133 0.365
H 0.006 0.015 -0.005 0.917 -1.522 0.156
H 0.010 -0.005 -0.001 -1.871 -2.656 -0.415
H 0.015 0.006 -0.015 -0.379 -3.126 -1.252
H -0.002 0.008 -0.001 -1.220 -4.352 1.297
H 0.012 -0.002 -0.005 0.488 -4.113 0.890
H 0.015 -0.007 -0.005 -1.348 -2.013 2.160
H 0.003 0.007 -0.011 0.385 -2.189 2.502

O=CC[C@@H](Br)B(O)O

Energy above the relaxed shape: 5.103 eV

14
forces, positions
O 4.306 0.561 1.657 -0.926 1.985 -0.572
C -6.195 1.228 -3.228 0.360 1.922 -0.295
C 11.051 10.200 4.367 0.863 0.563 -0.236
C -10.683 -12.785 -4.047 0.177 -0.472 -0.445
Br -0.456 0.864 0.071 1.380 -2.110 -0.782
B 14.950 -10.745 -2.527 -1.079 -1.031 0.624
O 2.305 -1.803 -2.490 -0.811 -2.124 1.476
O -12.522 13.852 1.423 -1.891 -0.315 0.968
H -0.598 -1.791 0.681 0.964 2.901 -0.400
H -0.571 -0.591 -1.874 1.348 0.638 0.874
H -0.524 0.347 0.599 1.800 0.566 -0.872
H 2.145 0.545 1.831 -0.526 -0.503 -1.449
H -2.531 1.888 1.304 -0.028 -2.704 1.083
H -0.680 -1.770 2.235 -1.831 0.517 0.300

O[C@H](Cc1ccccc1)[C@@H](O)Cc1cccs1

Energy above the relaxed shape: 2.275 eV

33
forces, positions
O 0.613 1.069 -1.813 1.677 0.735 2.651
C -0.421 1.195 2.697 0.631 0.981 1.667
C 1.150 -5.622 -4.180 -0.595 0.324 2.237
C -0.972 -0.300 -0.290 -1.806 0.452 1.367
C -0.119 2.145 0.290 -2.362 -0.683 0.671
C -1.318 3.423 -0.935 -3.449 -0.522 -0.138
C 0.572 -6.274 -1.335 -4.068 0.870 -0.299
C -0.823 4.559 0.376 -3.527 1.835 0.409
C 0.278 -3.401 -0.699 -2.434 1.700 1.239
C 1.988 1.739 -1.776 0.992 0.504 0.326
O -3.028 0.288 3.756 2.197 1.376 -0.025
C -1.516 1.779 -2.768 1.345 -0.979 0.214
C -1.295 0.197 0.371 1.896 -1.266 -1.166
C -2.026 -0.694 -4.117 3.186 -1.336 -1.554
C -0.316 0.237 2.705 3.277 -1.583 -3.027
C 2.102 -0.115 -2.435 2.036 -1.694 -3.580
S -1.414 -0.009 1.735 0.812 -1.405 -2.527
H -1.002 -0.595 0.771 2.478 1.133 2.212
H 0.895 -1.212 -0.272 0.342 2.091 1.647
H -0.439 2.684 -1.098 -0.362 -0.867 2.483
H -0.946 2.428 5.285 -0.788 0.593 3.146
H 0.776 -1.057 0.311 -1.941 -1.642 0.734
H -0.223 -0.290 0.191 -3.788 -1.295 -0.805
H 0.041 0.421 0.373 -4.857 0.930 -1.041
H 0.583 -1.210 0.294 -3.967 2.871 0.284
H 0.967 2.033 1.296 -2.096 2.504 1.766
H 0.296 -0.566 -0.019 0.183 0.835 -0.347
H 1.421 -1.519 -3.069 2.598 1.056 -0.768
H 1.940 -0.762 2.200 2.056 -1.207 0.900
H -0.360 -0.779 0.070 0.421 -1.481 0.408
H 2.425 0.186 1.828 3.968 -1.282 -0.918
H 0.377 -0.152 -0.544 4.220 -1.681 -3.506
H -0.206 0.175 0.799 1.886 -1.887 -4.654

C=NOC(=O)CC(=O)O

Energy above the relaxed shape: 0.299 eV

14
forces, positions
C 4.307 3.694 4.485 -0.692 -2.537 0.451
N -1.067 -1.478 -0.379 -0.136 -1.389 0.149
O -0.403 -0.710 0.039 0.664 -0.881 1.194
C -0.007 0.099 -0.103 1.193 0.351 0.926
O -0.029 -0.059 0.003 1.898 0.849 1.751
C 0.003 -0.002 -0.021 0.868 0.975 -0.406
C -0.022 -0.013 -0.011 -0.586 1.349 -0.515
O 0.004 0.011 0.010 -1.359 1.423 0.400
O 0.021 -0.006 0.006 -0.914 1.638 -1.788
H -0.555 0.103 -1.340 -0.459 -2.932 1.484
H -2.245 -1.643 -2.707 -1.272 -2.985 -0.218
H 0.001 0.011 0.007 1.124 0.311 -1.227
H 0.000 -0.007 0.006 1.463 1.883 -0.484
H -0.006 0.000 0.005 -1.842 1.906 -1.776

CC(=O)[C@H]1CC[C@@H](c2ccccc2)CC1

Energy above the relaxed shape: 0.754 eV

33
forces, positions
C -0.391 -0.951 -2.026 -2.535 -0.880 -2.857
C 3.269 -4.208 -1.115 -2.564 -0.710 -1.398
O -3.143 4.214 2.610 -3.185 0.122 -0.901
C -1.615 -0.370 -0.752 -1.747 -1.737 -0.576
C 1.425 -1.289 -0.259 -0.364 -1.922 -1.100
C 0.198 0.666 0.109 0.510 -0.722 -0.834
C 2.671 -0.577 -0.942 0.511 -0.386 0.676
C -0.120 0.643 0.017 1.402 0.804 0.970
C 2.278 -0.813 1.295 1.055 2.088 0.473
C 0.489 -1.788 1.299 1.877 3.184 0.703
C 0.010 2.667 -0.840 3.012 2.993 1.521
C -0.982 0.158 -0.850 3.347 1.771 2.027
C -1.105 0.487 -0.911 2.555 0.680 1.751
C -3.459 0.363 2.302 -0.834 -0.214 1.182
C 1.406 0.279 0.764 -1.778 -1.426 0.886
H 0.197 1.015 0.487 -2.665 -1.948 -3.194
H 0.109 -0.086 0.040 -3.335 -0.280 -3.295
H 0.066 -0.026 0.065 -1.591 -0.532 -3.278
H 0.104 0.191 0.065 -2.298 -2.679 -0.760
H -0.099 -0.007 0.366 -0.355 -2.155 -2.177
H -0.386 0.719 -0.475 0.093 -2.814 -0.584
H -0.055 0.068 0.006 0.118 0.141 -1.381
H -0.279 -0.100 0.257 1.535 -0.859 -1.211
H -0.230 0.350 0.035 0.984 -1.273 1.150
H -2.050 0.159 -1.326 0.205 2.221 -0.081
H -0.104 1.033 -0.394 1.597 4.131 0.343
H -0.451 -1.050 -0.041 3.638 3.901 1.711
H 1.625 -0.275 1.211 4.224 1.671 2.559
H 0.299 -1.296 0.491 2.828 -0.262 2.118
H 0.235 -0.230 -1.375 -0.849 -0.042 2.313
H 0.490 -0.329 -0.018 -1.351 0.681 0.779
H -0.188 0.245 -0.145 -1.387 -2.301 1.437
H -0.212 0.138 0.048 -2.780 -1.230 1.236

C=CCC(=O)C[C@@H](O)C#N

Energy above the relaxed shape: 0.471 eV

19
forces, positions
C 2.313 -1.570 0.210 -1.413 -1.526 -1.106
C -2.121 2.435 -0.081 -0.192 -2.144 -0.923
C 1.107 -1.662 0.696 1.078 -1.353 -0.722
C -0.406 2.238 -1.761 0.859 0.053 -0.336
O -0.030 -0.886 1.190 0.947 0.943 -1.199
C 1.575 -3.164 0.803 0.484 0.414 1.081
C -1.898 2.291 0.214 -0.064 1.735 1.292
O 0.355 -0.028 -1.620 0.813 2.757 0.921
C 5.100 -0.076 2.916 -1.385 1.836 0.543
N -4.519 0.212 -2.359 -2.384 1.892 0.045
H 0.137 0.460 0.033 -1.566 -0.469 -1.142
H -0.574 -0.335 -0.038 -2.265 -2.139 -1.272
H 0.107 -0.624 -0.045 -0.134 -3.205 -0.904
H -0.243 0.273 0.320 1.701 -1.418 -1.629
H -0.513 0.237 -0.659 1.681 -1.829 0.103
H -0.821 -0.103 -0.319 1.448 0.348 1.658
H 0.490 0.520 -0.112 -0.197 -0.385 1.461
H 0.103 -0.445 -0.749 -0.299 1.942 2.362
H -0.159 0.225 1.363 0.996 2.601 -0.050

COC(=O)CC(=O)N(C)CCC(=O)O

Energy above the relaxed shape: 0.556 eV

27
forces, positions
C 0.011 -0.009 -0.028 0.414 0.139 -3.412
O -0.038 0.017 0.024 -0.268 0.915 -2.419
C 0.105 -0.066 -0.029 0.528 1.470 -1.506
O -0.052 0.025 0.006 1.733 1.433 -1.542
C 0.019 -0.080 0.174 -0.283 2.128 -0.413
C 1.139 -1.142 1.594 -0.843 1.081 0.542
O 0.916 0.078 0.311 -2.014 0.750 0.472
N -5.426 3.381 -4.330 0.092 0.493 1.559
C 2.188 -0.617 0.719 1.449 0.711 1.455
C 0.685 -1.215 1.259 -0.505 -0.541 2.279
C -0.166 -0.275 0.027 -0.191 -1.925 1.689
C 0.105 -0.007 0.101 -0.706 -2.022 0.281
O -0.036 0.016 -0.022 -0.087 -1.677 -0.695
O -0.035 0.015 -0.013 -1.955 -2.508 0.224
H 0.013 0.010 0.009 -0.363 -0.235 -4.068
H -0.007 -0.009 0.006 1.117 0.762 -3.959
H -0.007 0.008 0.004 0.941 -0.682 -2.933
H 0.004 -0.010 0.016 -1.149 2.616 -0.849
H 0.020 -0.002 0.015 0.344 2.854 0.094
H 0.615 0.062 0.026 1.810 0.678 2.482
H 0.296 0.013 -0.049 1.938 -0.074 0.876
H -0.245 0.039 0.008 1.732 1.661 1.017
H -0.207 -0.435 0.341 -0.050 -0.472 3.267
H 0.069 0.231 -0.147 -1.579 -0.412 2.370
H 0.027 0.025 0.016 0.883 -2.090 1.659
H 0.007 -0.039 -0.029 -0.656 -2.688 2.311
H 0.001 -0.011 -0.009 -2.244 -2.419 -0.693

O=C/N=C\C=C\CO

Energy above the relaxed shape: 5.393 eV

15
forces, positions
O -3.716 -1.365 0.174 -0.652 2.899 1.098
C 5.262 -1.163 -4.046 -1.756 2.300 1.056
N -5.187 9.081 5.844 -2.091 1.425 -0.150
C -3.824 -2.959 -8.132 -1.404 0.623 -0.660
C 11.034 -1.613 10.604 -0.447 -0.091 -0.279
C 2.073 -0.473 -2.306 0.251 -1.100 -0.716
C -5.314 8.590 5.717 1.687 -1.691 -0.220
O -4.029 -7.626 -0.709 2.140 -1.157 1.090
H -1.582 0.324 1.406 -2.510 2.325 1.763
H -0.928 0.870 -0.795 -1.732 0.117 -1.587
H -1.154 -1.765 -2.599 0.032 0.424 0.813
H 0.421 -1.001 0.498 -0.042 -1.285 -1.773
H -1.776 -9.560 1.410 1.444 -2.574 -0.209
H 4.972 1.547 -5.225 2.233 -1.600 -0.988
H 3.750 7.112 -1.841 2.513 -0.444 0.806